Computed enthalpies of isomers of C14H12N2O (gas phase, 298.15 K, from a machine-learned potential, ±3 kJ/mol)

| isomer | ΔH relative to the lowest isomer listed (kJ/mol) |
| --- | --- |
| N#Cc1ccc([C@@H](O)Cc2ccncc2)cc1 | 0 |
| O=C1N[C@@H](c2ccccc2)[C@H]1c1ccncc1 | 1 |
| N#Cc1ccoc1N[C@@H]1CCc2ccccc21 | 34 |
| Nc1ccc(C(=C=O)Cc2ccncc2)cc1 | 47 |